Isomers of C6H9NO3 (calculated, gas phase, 298.15 K, ±1.9 kJ/mol)

| isomer | enthalpy above the lowest of these (kJ/mol) |
| --- | --- |
| CC(=O)NC(=O)CCC=O | 0.0 |
| CC(=O)CC(=O)CC(N)=O | 5.0 |
| CCC(=O)CC(=O)C(N)=O | 13.2 |
| CC(=O)CC(=O)C(=O)CN | 101.0 |
| CC(=O)C(=O)C(=O)N(C)C | 103.6 |
| CN(C)C(=O)CC(=O)C=O | 108.9 |
| NC(=O)CCC(=O)[C@@H]1CO1 | 120.2 |
| NCC(=O)CCC(=O)C=O | 123.6 |